A distorted molecule, calculated positions (Å) and forces (kcal/mol/Å, ±0.2). Atoms in the order of the SMILES, hydrogens last

C=CCNC(=S)NC1CC1

Energy above the relaxed shape: 14.2 kcal/mol

22
positions, forces
C -0.987 -2.987 -1.931 36.7 22.8 71.8
C -0.285 -2.578 -0.789 -87.0 -12.5 -71.5
C -0.998 -1.907 0.341 -27.9 -54.8 8.0
N -0.535 -0.614 0.566 -7.4 51.7 -15.8
C 0.520 -0.341 1.292 64.2 24.2 49.5
S 1.377 -1.456 2.226 -7.4 1.7 -7.2
N 0.982 0.981 1.330 -84.4 -28.0 -66.8
C 0.191 2.041 0.747 41.6 6.5 -22.6
C 0.235 2.250 -0.782 56.0 -40.9 26.3
C 0.984 3.185 0.150 4.8 -50.8 -13.4
H -0.445 -3.448 -2.717 4.5 -7.9 -15.2
H -2.064 -2.900 -1.994 2.0 1.4 -0.3
H 0.751 -2.681 -0.742 35.4 -3.4 4.5
H -0.826 -2.518 1.251 -2.8 12.5 -7.2
H -2.101 -1.854 0.181 18.6 -4.7 -2.8
H -0.833 0.118 -0.072 -0.4 -5.2 4.1
H 1.671 1.187 1.963 39.2 7.4 39.2
H -0.717 2.304 1.212 -20.9 3.0 15.1
H 0.847 1.478 -1.319 -15.6 22.9 11.7
H -0.632 2.561 -1.260 -30.4 14.1 -15.9
H 0.614 4.143 0.235 -16.9 41.7 7.3
H 2.061 3.098 0.159 -1.9 -1.6 1.2